Conformers, computed (isolated molecules, atoms numbered as in the SMILES, hydrogens last, from a machine-learned potential, ±0.4 kJ/mol)

**O=C[C@H]1CCC[C@H](O[N+](=O)[O-])C1**

conformer: shape, energy above the lowest (kJ/mol)
1: O1-C2-C3-C4 -127°; C6-C7-O8-N9 79°; C7-O8-N9-O10 3°; C2 on C3 axial; O8 on C7 equatorial, 0.0
2: O1-C2-C3-C4 7°; C6-C7-O8-N9 162°; C7-O8-N9-O10 -4°; C2 on C3 axial; O8 on C7 equatorial, 0.9
3: O1-C2-C3-C4 -121°; C6-C7-O8-N9 162°; C7-O8-N9-O10 -4°; C2 on C3 axial; O8 on C7 equatorial, 2.3
4: O1-C2-C3-C4 -126°; C6-C7-O8-N9 -65°; C7-O8-N9-O10 180°; C2 on C3 axial; O8 on C7 equatorial, 12.0
5: O1-C2-C3-C4 6°; C6-C7-O8-N9 -65°; C7-O8-N9-O10 -2°; C2 on C3 axial; O8 on C7 equatorial, 14.6

**O=C[C@H]1CCC[C@@H](O[N+](=O)[O-])C1**

1: O1-C2-C3-C4 0°; C6-C7-O8-N9 -162°; C7-O8-N9-O10 -177°; C2 on C3 equatorial; O8 on C7 equatorial, 0.0
2: O1-C2-C3-C4 -124°; C6-C7-O8-N9 -78°; C7-O8-N9-O10 176°; C2 on C3 equatorial; O8 on C7 equatorial, 0.1
3: O1-C2-C3-C4 119°; C6-C7-O8-N9 -77°; C7-O8-N9-O10 175°; C2 on C3 equatorial; O8 on C7 equatorial, 3.2
4: O1-C2-C3-C4 118°; C6-C7-O8-N9 -161°; C7-O8-N9-O10 -177°; C2 on C3 equatorial; O8 on C7 equatorial, 3.3
5: O1-C2-C3-C4 15°; C6-C7-O8-N9 -77°; C7-O8-N9-O10 -5°; C2 on C3 axial; O8 on C7 axial, 3.3

**O=C[C@H]1CCC[C@H](S)C1**

1: O1-C2-C3-C4 -131°; C6-C7-S8-H19 176°; C2 on C3 axial; S8 on C7 equatorial, 0.0
2: O1-C2-C3-C4 -126°; C6-C7-S8-H19 174°; C2 on C3 equatorial; S8 on C7 axial, 1.3
3: O1-C2-C3-C4 -121°; C6-C7-S8-H19 61°; C2 on C3 equatorial; S8 on C7 axial, 2.3
4: O1-C2-C3-C4 -1°; C6-C7-S8-H19 -56°; C2 on C3 equatorial; S8 on C7 axial, 3.3
5: O1-C2-C3-C4 -3°; C6-C7-S8-H19 61°; C2 on C3 equatorial; S8 on C7 axial, 3.4

**O=C[C@H]1CCC[C@@H](S)C1**

1: O1-C2-C3-C4 -1°; C6-C7-S8-H19 62°; C2 on C3 equatorial; S8 on C7 equatorial, 0.0
2: O1-C2-C3-C4 3°; C6-C7-S8-H19 -58°; C2 on C3 equatorial; S8 on C7 equatorial, 1.6
3: O1-C2-C3-C4 8°; C6-C7-S8-H19 50°; C2 on C3 axial; S8 on C7 axial, 5.8
4: O1-C2-C3-C4 174°; C6-C7-S8-H19 170°; C2 on C3 axial; S8 on C7 axial, 11.0

**O=C[C@H]1CCC[C@H]([N+](=O)[O-])C1**

1: O1-C2-C3-C4 -119°; C6-C7-N8-O9 -125°; C2 on C3 equatorial; N8 on C7 axial, 0.0
2: O1-C2-C3-C4 -126°; C6-C7-N8-O9 -67°; C2 on C3 axial; N8 on C7 equatorial, 0.1
3: O1-C2-C3-C4 -3°; C6-C7-N8-O9 -133°; C2 on C3 equatorial; N8 on C7 axial, 2.1
4: O1-C2-C3-C4 6°; C6-C7-N8-O9 118°; C2 on C3 axial; N8 on C7 equatorial, 2.4
5: O1-C2-C3-C4 115°; C6-C7-N8-O9 52°; C2 on C3 equatorial; N8 on C7 axial, 7.1

**O=C[C@H]1CCC[C@@H]([N+](=O)[O-])C1**

1: O1-C2-C3-C4 -124°; C6-C7-N8-O9 -120°; C2 on C3 equatorial; N8 on C7 equatorial, 0.0
2: O1-C2-C3-C4 9°; C6-C7-N8-O9 -59°; C2 on C3 axial; N8 on C7 axial, 4.8
3: O1-C2-C3-C4 -137°; C6-C7-N8-O9 13°; C2 on C3 axial; N8 on C7 axial, 11.8
4: O1-C2-C3-C4 -116°; C6-C7-N8-O9 -121°, 23.4
5: O1-C2-C3-C4 126°; C6-C7-N8-O9 -110°, 28.9